Calculated reaction energies (gas phase, 298.15 K, ±3 kJ/mol)

| reaction | ΔH (kJ/mol) | Gibbs energy of reaction (kJ/mol) |
| --- | --- | --- |
| CN(C)N1CCOC(S(C)(=O)=O)C1 + ClCl (chlorine) ⇌ CN(C)N1CC(Cl)OC(S(C)(=O)=O)C1 + Cl (hydrogen chloride) | -127.2 | -125.0 |